Reaction enthalpies from bond strengths (calculated, isolated molecules, 298.15 K, bond dissociation enthalpies in kcal/mol, from a machine-learned potential, ±0.5 kcal/mol):

Fc1cncs1 + ClCl -> Cl + Fc1cnc(Cl)s1; broken H-C in Fc1cncs1 110.6, Cl-Cl in ClCl 57.8; formed H-Cl in Cl 103.0, C-Cl in Fc1cnc(Cl)s1 92.0; ΔH 168.4 - 195.0 = -26.6 kcal/mol